Reaction enthalpies from bond strengths (computed, gas phase, 298.15 K, bond dissociation enthalpies in kcal/mol, ±0.5 kcal/mol):

CSc1nc(F)co1 + hydrogen, [H][H] → Fc1cocn1 + methanethiol, CS
Broken: C-S in CSc1nc(F)co1 94.8, H-H in hydrogen, [H][H] 104.1
Formed: C-H in Fc1cocn1 119.7, S-H in methanethiol, CS 86.1
ΔH = 198.9 - 205.8 = -6.9 kcal/mol